## Geometry (calculated, gas phase, Å, at the energy minimum)

### CP(C)[C@@H]1C[C@H](NC(=O)c2ccc(C(F)F)nc2F)CCO1, C14H18F3N2O2P

40
CP(C)[C@@H]1C[C@H](NC(=O)c2ccc(C(F)F)nc2F)CCO1 C14H18F3N2O2P
C 0.47 -1.23 -2.75
C -0.29 1.33 3.35
H 1.65 1.33 -5.27
C -1.29 0.70 2.61
H -0.19 -2.11 -2.78
H 0.72 0.51 -1.52
C 1.78 -1.72 -0.24
H -0.94 -0.09 -1.58
H 0.17 -2.42 -5.54
O -2.12 -0.65 0.86
C 2.04 -2.48 -1.53
C -1.13 -0.16 1.39
P 0.16 -0.31 -4.33
H 1.39 1.64 -3.56
H 1.39 -3.37 -1.58
H 2.51 0.35 -4.06
H -0.98 3.23 6.60
C -1.73 2.26 4.82
H -3.39 0.43 2.52
H 1.94 -2.37 0.62
C 1.57 0.86 -4.29
H 2.48 -0.89 -0.18
C 0.35 -1.18 -0.25
C -2.83 1.69 4.19
N 0.12 -0.38 0.94
C 0.83 -1.55 -5.51
C 0.10 -0.39 -1.53
N -0.47 2.08 4.41
H 1.83 -1.87 -5.23
O 1.82 -1.67 -2.67
H 3.07 -2.81 -1.59
H 0.86 -1.11 -6.50
F -2.90 2.74 6.80
F -2.21 4.42 5.59
C -2.59 0.91 3.07
F 0.99 1.19 2.99
H -0.35 -2.02 -0.22
C -1.89 3.17 6.01
H -3.82 1.86 4.56
H 0.90 0.07 1.39

Rotational constants (GHz): 0.702, 0.082, 0.081

### NC(=O)/C=C/[C@@H]1C[C@@H]1c1ccc(Cl)cc1, C12H12ClNO

27
NC(=O)/C=C/[C@@H]1C[C@@H]1c1ccc(Cl)cc1 C12H12ClNO
C -0.61 1.84 -0.31
H -2.51 0.82 0.16
H 1.63 -3.03 4.12
Cl 1.03 -1.87 -4.74
H -0.27 2.86 -0.45
H -0.59 -0.78 0.78
C 1.10 0.46 -1.50
C 0.55 -0.81 -3.46
C 0.37 -0.38 2.57
O 0.29 -2.71 2.06
C -1.90 1.68 0.41
C 0.65 -1.82 2.81
C -1.14 0.47 -2.35
C -0.77 -0.38 -3.38
H 1.83 0.77 -0.76
N 1.34 -2.08 3.96
H -1.48 -0.71 -4.11
H 2.51 -0.75 -2.60
H -0.28 2.13 1.86
C -0.28 0.00 1.47
C 1.49 -0.40 -2.52
C -0.61 1.39 1.14
C -0.21 0.90 -1.40
H 1.74 -1.35 4.51
H 0.71 0.35 3.30
H -2.17 0.81 -2.28
H -2.45 2.57 0.70

Rotational constants (GHz): 0.749, 0.274, 0.218

### COc1ccc([SiH2]Cc2ccc(F)cc2)cc1, C14H15FOSi

32
COc1ccc([SiH2]Cc2ccc(F)cc2)cc1 C14H15FOSi
H 3.23 -0.95 0.20
H -2.72 -1.69 0.86
H -0.56 -3.69 1.79
H 1.19 -4.70 0.34
Si -2.15 -0.52 1.56
C 2.40 -1.54 0.56
C -0.89 0.28 -0.87
O 0.08 3.51 -2.33
H 1.57 2.46 -3.33
H -0.36 -0.28 3.23
C 0.34 -1.75 1.83
H -0.83 -0.78 -1.09
H 1.48 0.06 1.64
H -0.01 2.53 -4.16
C -1.02 3.00 -0.34
C 0.69 3.08 -3.53
C -0.75 -1.12 2.66
C 1.24 -3.66 0.63
C 2.29 -2.87 0.20
C -0.41 2.54 -1.51
F 3.24 -3.42 -0.58
C -1.56 2.09 0.55
H -1.06 4.06 -0.15
H -2.03 2.46 1.46
C -1.51 0.70 0.31
H -1.15 -1.84 3.38
C 0.27 -3.09 1.45
C 1.41 -0.98 1.37
H -3.19 0.13 2.38
C -0.35 1.18 -1.78
H 0.12 0.81 -2.68
H 1.00 3.99 -4.05

Rotational constants (GHz): 0.568, 0.269, 0.198

### ClCc1cccc(Oc2ccccc2)c1, C13H11ClO

26
ClCc1cccc(Oc2ccccc2)c1 C13H11ClO
C -1.23 3.23 0.17
O 0.30 -1.36 1.07
C -0.40 2.25 0.93
C -0.64 -2.94 -0.40
Cl -0.40 3.76 -1.33
C 0.62 -1.74 -2.58
H -0.28 -3.30 -3.76
H 1.39 -0.32 -1.15
H -1.09 0.55 -0.19
C 0.14 -1.80 -0.23
H 1.85 2.11 3.46
C -0.16 -2.88 -2.77
H -1.12 -3.38 0.46
C 0.43 2.69 1.96
C 1.21 1.77 2.66
C 1.17 0.42 2.33
C -0.45 0.90 0.61
H 0.47 3.74 2.21
H -1.40 -4.36 -1.81
C 0.34 -0.01 1.30
C 0.78 -1.20 -1.31
C -0.79 -3.47 -1.68
H -1.43 4.13 0.74
H -2.17 2.79 -0.15
H 1.77 -0.30 2.86
H 1.11 -1.28 -3.42

Rotational constants (GHz): 0.818, 0.332, 0.256

### NS(=O)(=O)[C@@H]1[C@@H]2CCOCCC[C@@H]2[C@@H]1S(=O)(=O)N[C@H]1C[C@H]1B(O)O, C12H23BN2O7S2

47
NS(=O)(=O)[C@@H]1[C@@H]2CCOCCC[C@@H]2[C@@H]1S(=O)(=O)N[C@H]1C[C@H]1B(O)O C12H23BN2O7S2
H 1.35 -2.40 -3.20
N 0.49 -1.38 -1.57
H -2.40 3.53 2.46
S 1.38 -0.00 -1.67
H -1.23 0.05 1.12
C 1.97 -0.15 1.27
H -2.98 1.70 0.98
H -0.62 -3.87 -3.60
S 1.47 -1.85 1.54
O 0.70 1.03 -2.40
H -1.19 0.72 -0.50
H 3.04 -0.16 1.46
H -0.32 -0.34 3.05
O 0.08 -1.97 1.27
H 1.85 1.69 2.37
C 0.36 0.48 3.29
C 0.44 1.37 0.74
C -0.45 1.57 3.97
H -0.68 3.25 2.24
C 1.56 0.61 -0.02
C 0.38 -2.07 -2.85
H 2.37 1.32 -0.22
H -0.70 1.23 4.98
B -1.60 -0.47 -3.65
H 1.92 -2.56 -0.50
O 2.67 -0.43 -2.13
H -1.94 2.86 0.18
H 0.52 2.44 0.55
H 0.14 2.49 4.06
C -1.01 0.95 0.55
H 3.25 -2.77 0.56
C -1.65 2.75 2.27
H 1.08 0.08 4.01
H -1.38 0.46 -5.36
O -2.24 -0.44 -2.45
H -0.42 -1.20 -1.15
C -0.61 -1.64 -3.92
N 2.25 -2.75 0.44
H -1.59 -2.92 -2.38
H -0.24 -1.77 -4.93
O -1.69 1.84 3.35
C 1.15 0.92 2.06
C -1.96 2.08 0.94
O 2.01 -2.18 2.82
H -2.82 0.33 -2.38
O -1.90 0.50 -4.56
C -0.79 -2.93 -3.11

Rotational constants (GHz): 0.300, 0.176, 0.137

### NS(=O)(=O)[C@@H]1[C@@H]2CCOCCC[C@@H]2[C@H]1S(=O)(=O)N[C@@H]1C[C@@H]1B(O)O, C12H23BN2O7S2

47
NS(=O)(=O)[C@@H]1[C@@H]2CCOCCC[C@@H]2[C@H]1S(=O)(=O)N[C@@H]1C[C@@H]1B(O)O C12H23BN2O7S2
C 1.51 -3.38 3.36
O 1.76 0.29 2.22
H 3.52 2.20 0.62
H -2.58 3.70 -1.91
N -0.20 -1.99 2.17
H 3.33 -3.50 -0.86
H 0.31 0.69 -2.20
N 3.02 1.38 0.31
C -0.00 2.62 -1.37
C -2.80 2.85 -2.57
O 1.14 2.53 1.42
C 0.62 0.38 -0.07
H 1.22 -0.47 -0.39
H -3.48 3.21 -3.35
H -3.32 0.61 0.03
H -0.54 4.14 -2.81
H 2.03 -2.45 3.57
H -2.43 2.12 0.07
H 1.50 -4.97 1.83
O -2.29 -2.15 0.79
H -1.66 -0.38 -1.51
O -1.61 2.41 -3.21
H -3.61 0.88 -2.48
H 0.34 2.77 -3.48
H 1.53 -4.09 4.17
H 2.56 -1.40 1.61
C -2.67 1.26 -0.57
B 2.41 -3.21 0.82
O 2.85 -1.91 0.84
C -0.75 -0.07 0.46
H -0.61 3.09 -0.60
H -0.51 -3.99 2.73
H -4.43 2.07 -1.48
S -0.91 -1.82 0.69
O 2.82 -3.99 -0.22
C -1.42 0.44 -0.84
C -3.45 1.73 -1.80
C 1.56 -3.90 1.93
C 0.29 -3.30 2.52
O -0.14 -2.47 -0.33
S 1.61 1.22 1.12
H 1.02 2.97 -1.20
H 3.58 0.53 0.33
H 0.46 -1.23 2.34
C -0.43 3.06 -2.76
H -1.10 0.43 1.36
C -0.06 1.11 -1.27

Rotational constants (GHz): 0.347, 0.154, 0.130